## Reaction thermochemistry, computed (isolated molecules, 298.15 K, machine-learned potential, ±3 kJ/mol)

reaction,reaction enthalpy (kJ/mol)
O=[N+]([O-])c1cc(S)ccn1 + ClCl → O=[N+]([O-])c1cc(S)cc(Cl)n1 + Cl,-121.4